# Conformers, calculated (isolated molecules, atoms numbered as in the SMILES, hydrogens last, ±0.4 kJ/mol)

## Cc1c(CNS(=O)(=O)c2ccno2)ccc(O)c1/C(=N\O)B(O)O

conformer	shape	energy above the lowest (kJ/mol)
1	C2-C3-C4-N5 -65°; C3-C4-N5-S6 -74°; C4-N5-S6-O7 -179°; N5-S6-C9-C10 -130°; C15-C16-O17-H35 -2°; hydrogen bond O23-H···N12 1.97 Å; hydrogen bond O24-H···N20 2.26 Å	0.0
2	C2-C3-C4-N5 70°; C3-C4-N5-S6 62°; C4-N5-S6-O7 27°; N5-S6-C9-C10 128°; C15-C16-O17-H35 -142°	17.8
3	C2-C3-C4-N5 78°; C3-C4-N5-S6 -170°; C4-N5-S6-O7 50°; N5-S6-C9-C10 121°; C15-C16-O17-H35 148°; hydrogen bond O17-H···O21 1.84 Å	18.1
4	C2-C3-C4-N5 68°; C3-C4-N5-S6 -155°; C4-N5-S6-O7 177°; N5-S6-C9-C10 -120°; C15-C16-O17-H35 -147°; hydrogen bond O17-H···O21 1.84 Å	19.4
5	C2-C3-C4-N5 -77°; C3-C4-N5-S6 169°; C4-N5-S6-O7 40°; N5-S6-C9-C10 -113°; C15-C16-O17-H35 0°	49.2

## Cc1c(CO)ccc2c1C[C@H](C(F)(F)F)O2

conformer	shape	energy above the lowest (kJ/mol)
1	C2-C3-C4-O5 -71°; C3-C4-O5-H22 -52°; C10-C11-C12-F13 -55°	0.0
2	C2-C3-C4-O5 70°; C3-C4-O5-H22 52°; C10-C11-C12-F13 64°	0.0
3	C2-C3-C4-O5 -73°; C3-C4-O5-H22 178°; C10-C11-C12-F13 -176°	5.4
4	C2-C3-C4-O5 -66°; C3-C4-O5-H22 177°; C10-C11-C12-F13 -56°	5.4

## Cc1c(CO)nnc(O[C@H](Br)C(F)F)c1C

conformer	shape	energy above the lowest (kJ/mol)
1	C2-C3-C4-O5 177°; C3-C4-O5-H22 3°; N7-C8-O9-C10 -4°; C8-O9-C10-Br11 -82°; O9-C10-C12-F13 -62°; hydrogen bond O5-H···N6 1.96 Å	0.0
2	C2-C3-C4-O5 -177°; C3-C4-O5-H22 -2°; N7-C8-O9-C10 -4°; C8-O9-C10-Br11 -82°; O9-C10-C12-F13 -61°; hydrogen bond O5-H···N6 1.97 Å	0.0
3	C2-C3-C4-O5 -71°; C3-C4-O5-H22 -65°; N7-C8-O9-C10 -6°; C8-O9-C10-Br11 -83°; O9-C10-C12-F13 51°	6.1
4	C2-C3-C4-O5 176°; C3-C4-O5-H22 4°; N7-C8-O9-C10 -9°; C8-O9-C10-Br11 -152°; O9-C10-C12-F13 180°; hydrogen bond O5-H···N6 1.97 Å	8.1

## Cc1c(CO[C@H](C#N)[C@@H](C)c2ccc(C(C)C)cn2)noc1S

conformer	shape	energy above the lowest (kJ/mol)
1	C2-C3-C4-O5 -62°; C3-C4-O5-C6 -72°; C4-O5-C6-C7 -76°; O5-C6-C9-C10 176°; C6-C9-C11-C12 131°	0.0
2	C2-C3-C4-O5 -70°; C3-C4-O5-C6 -78°; C4-O5-C6-C7 -87°; O5-C6-C9-C10 173°; C6-C9-C11-C12 -61°	1.8
3	C2-C3-C4-O5 58°; C3-C4-O5-C6 -167°; C4-O5-C6-C7 -68°; O5-C6-C9-C10 179°; C6-C9-C11-C12 127°	10.0
4	C2-C3-C4-O5 -58°; C3-C4-O5-C6 -68°; C4-O5-C6-C7 -72°; O5-C6-C9-C10 62°; C6-C9-C11-C12 -118°	12.7
5	C2-C3-C4-O5 -56°; C3-C4-O5-C6 -69°; C4-O5-C6-C7 -73°; O5-C6-C9-C10 61°; C6-C9-C11-C12 -110°	15.4